Reaction thermochemistry (computed, isolated molecules, 298.15 K, machine-learned potential, ±0.03 eV)

reaction: type | heat of reaction (eV)
CC(=O)NC1CCC(C(C)=O)C1 + water (O) ⇌ CC(=O)C1CCC(N)C1 + acetic acid (CC(=O)O): hydrolysis of the C(=O)-N bond | 0.356
CC(=O)NC1CCC(C(C)=O)C1 + hydrogen ([H][H]) ⇌ CC(=O)NC1CCC(C(C)O)C1: hydrogenation of the C=O bond | -0.447
CC(=O)NC1CCC(C(C)=O)C1 + water (O) ⇌ CC(=O)NC1CCC(C(C)(O)O)C1: hydration of the carbonyl group | -0.202
CC(=O)NC1CCC(C(C)=O)C1 + hydroxylamine (NO) ⇌ CC(=O)NC1CCC(C(C)=NO)C1 + water (O): oxime formation | -0.375
CC(=O)NC1CCC(C(C)=O)C1 + hydrogen cyanide (C#N) ⇌ CC(=O)NC1CCC(C(C)(O)C#N)C1: addition of hydrogen cyanide to the carbonyl group | -0.390
CC(=O)NC1CCC(C(C)=O)C1 + chlorine (ClCl) ⇌ CC(=O)NC1CC(C(C)=O)CC1Cl + hydrogen chloride (Cl): chlorination of a saturated carbon | -1.257
CC(=O)NC1CCC(C(C)=O)C1 + methanol (CO) ⇌ COC(C)(O)C1CCC(NC(C)=O)C1: addition of methanol to the carbonyl group | -0.268
CC(=O)NC1CCC(C(C)=O)C1 + methylamine (CN) ⇌ CN=C(C)C1CCC(NC(C)=O)C1 + water (O): imine formation with methylamine | 0.019
O=C(O)CC(O)CBr + chlorine (ClCl) ⇌ O=C(O)C(Cl)C(O)CBr + hydrogen chloride (Cl): chlorination of a saturated carbon | -1.051
O=C(O)CC(O)CBr ⇌ O=C(O)CC(=O)CBr + hydrogen ([H][H]): loss of hydrogen from the alcohol | 0.867
O=C(O)CC(O)CBr ⇌ CC(O)CBr + carbon dioxide (O=C=O): loss of carbon dioxide | -0.293
O=C(O)CC(O)CBr + methylamine (CN) ⇌ CNC(=O)CC(O)CBr + water (O): condensation of the acid with methylamine | -0.354
O=C(O)CC(O)CBr + chlorine (ClCl) ⇌ O=C(O)CC(O)(Cl)CBr + hydrogen chloride (Cl): chlorination of a saturated carbon | -1.448
O=C(O)CC(O)CBr + ammonia (N) ⇌ NCC(O)CC(=O)O + hydrogen bromide (Br): exchange of bromine for amino | 0.155
O=C(O)CC(O)CBr ⇌ C=C(O)CC(=O)O + hydrogen bromide (Br): loss of hydrogen bromide | 0.579
O=C(O)CC(O)CBr + methane (C) ⇌ CCC(O)CBr + formic acid (O=CO): exchange of groups with methane | 0.424
C#Cc1ccc(S(C)(=O)=O)s1 + chlorine (ClCl) ⇌ C#Cc1cc(Cl)c(S(C)(=O)=O)s1 + hydrogen chloride (Cl): chlorination of the aromatic ring | -1.104
C#Cc1ccc(S(C)(=O)=O)s1 + nitric acid (O[N+](=O)[O-]) ⇌ C#Cc1cc([N+](=O)[O-])c(S(C)(=O)=O)s1 + water (O): nitration of the aromatic ring with nitric acid | -0.978
C#Cc1ccc(S(C)(=O)=O)s1 + hydrogen ([H][H]) ⇌ C=Cc1ccc(S(C)(=O)=O)s1: hydrogenation of the C#C bond to C=C | -1.860
C#Cc1ccc(S(C)(=O)=O)s1 + methane (C) ⇌ acetylene (C#C) + Cc1ccc(S(C)(=O)=O)s1: exchange of groups with methane | 0.277
C#Cc1ccc(S(C)(=O)=O)s1 + chlorine (ClCl) ⇌ C#Cc1ccc(S(=O)(=O)CCl)s1 + hydrogen chloride (Cl): chlorination of a saturated carbon | -0.997
C#Cc1ccc(S(C)(=O)=O)s1 + chlorine (ClCl) ⇌ C#Cc1sc(S(C)(=O)=O)cc1Cl + hydrogen chloride (Cl): chlorination of the aromatic ring | -1.151
C#Cc1ccc(S(C)(=O)=O)s1 + nitric acid (O[N+](=O)[O-]) ⇌ C#Cc1sc(S(C)(=O)=O)cc1[N+](=O)[O-] + water (O): nitration of the aromatic ring with nitric acid | -1.030